Computed enthalpies of homolysis (isolated molecules, 298.15 K, ±0.02 eV)

CC(=O)NNC(N)=O

| bond | radicals formed | enthalpy of homolysis (eV) |
| --- | --- | --- |
| N-H | CC(=O)NNC([NH])=O + hydrogen atom, [H] | 4.625 |
| C-N | CC(=O)NN[C]=O + amino radical, [NH2] | 4.316 |
| C-H | [CH2]C(=O)NNC(N)=O + hydrogen atom, [H] | 4.257 |
| C-C | methyl radical, [CH3] + NC(=O)NN[C]=O | 3.933 |
| N-H | CC(=O)[N]NC(N)=O + hydrogen atom, [H] | 3.451 |
| N-H | CC(=O)N[N]C(N)=O + hydrogen atom, [H] | 3.436 |
| N-N | CC([NH])=O + [NH]C(N)=O | 3.414 |
| C-N | CC(=O)N[NH] + N[C]=O | 3.225 |
| C-N | acetyl radical, C[C]=O + [NH]NC(N)=O | 3.213 |

CCNC(=O)NC(=O)O

| bond | radicals formed | enthalpy of homolysis (eV) |
| --- | --- | --- |
| N-H | CCNC(=O)[N]C(=O)O + hydrogen atom, [H] | 5.007 |
| O-H | CCNC(=O)NC([O])=O + hydrogen atom, [H] | 4.898 |
| C-O | CCNC(=O)N[C]=O + hydroxyl radical, [OH] | 4.790 |
| N-H | CC[N]C(=O)NC(=O)O + hydrogen atom, [H] | 4.667 |
| C-N | CCNC([NH])=O + O=[C]O | 4.612 |
| C-N | CCN[C]=O + [NH]C(=O)O | 4.570 |
| C-N | CC[NH] + O=[C]NC(=O)O | 4.468 |
| C-H | [CH2]CNC(=O)NC(=O)O + hydrogen atom, [H] | 4.448 |
| C-N | ethyl radical, [CH2]C + [NH]C(=O)NC(=O)O | 4.233 |
| C-H | C[CH]NC(=O)NC(=O)O + hydrogen atom, [H] | 4.047 |
| C-C | methyl radical, [CH3] + [CH2]NC(=O)NC(=O)O | 3.648 |

CCNC(=O)NC(C)C

| bond | radicals formed | enthalpy of homolysis (eV) |
| --- | --- | --- |
| C-H | [CH2]CNC(=O)NC(C)C + hydrogen atom, [H] | 4.430 |
| C-H | [CH2]C(C)NC(=O)NCC + hydrogen atom, [H] | 4.422 |
| N-H | CCNC(=O)[N]C(C)C + hydrogen atom, [H] | 4.404 |
| N-H | CC[N]C(=O)NC(C)C + hydrogen atom, [H] | 4.385 |
| C-H | CCNC(=O)N[C](C)C + hydrogen atom, [H] | 4.101 |
| C-N | CCN[C]=O + CC(C)[NH] | 4.091 |
| C-N | CC[NH] + CC(C)N[C]=O | 4.051 |
| C-H | C[CH]NC(=O)NC(C)C + hydrogen atom, [H] | 4.031 |
| C-N | CCNC([NH])=O + isopropyl radical, C[CH]C | 3.911 |
| C-N | ethyl radical, [CH2]C + CC(C)NC([NH])=O | 3.896 |
| C-C | C[CH]NC(=O)NCC + methyl radical, [CH3] | 3.626 |
| C-C | methyl radical, [CH3] + [CH2]NC(=O)NC(C)C | 3.622 |